# Computed proton affinities (isolated molecules, 298.15 K, ±2 kJ/mol)

## CC(=O)CC=C=CC(F)F

ion formed: atom, proton affinity (kJ/mol)
- CC(=[OH+])CC=C=CC(F)F: O, 847.7

## O=CCSSCc1ccncc1

- O=CCSSCc1cc[nH+]cc1: N, 962.4
- O=CCS[SH+]Cc1ccncc1: S, 809.3
- O=CC[SH+]SCc1ccncc1: S, 793.5

## C#CCC(N)CCc1ccccc1

- C#CCC([NH3+])CCc1ccccc1: N, 962.4

## CC(=O)Oc1cc(=O)cco1

- CC(=[OH+])Oc1cc(=O)cco1: O, 775.8

## Nc1cccc(NC(=O)C[N+](=O)[O-])c1

- [NH3+]c1cccc(NC(=O)C[N+](=O)[O-])c1: N, 879.9
- Nc1cccc(NC(=[OH+])C[N+](=O)[O-])c1: O, 857.6

## COC(=O)C1COC(N)C1

- COC(=O)C1COC([NH3+])C1: N, 957.7

## COC1CN1

- COC1C[NH2+]1: N, 917.9
- C[OH+]C1CN1: O, 801.9

## CC(=O)C(N)C(=O)NCC(C)C

- CC(=O)C([NH3+])C(=O)NCC(C)C: N, 928.4
- CC(=O)C(N)C(=[OH+])NCC(C)C: O, 923.1

## CC(=O)NCS(=O)(=O)NCC(N)=O

- CC(=[OH+])NCS(=O)(=O)NCC(N)=O: O, 929.9
- CC(=O)NCS(=O)(=O)NCC(N)=[OH+]: O, 901.3

## C#CCC#CCO

- C#CCC#CC[OH2+]: O, 772.0